**Calculated reaction enthalpies from bond strengths (isolated molecules, 298.15 K, bond dissociation enthalpies in kcal/mol, from a machine-learned potential, ±0.5 kcal/mol)**

Nc1ccnc(Br)c1 + CCl (chloromethane) → CNc1ccnc(Br)c1 + Cl (hydrogen chloride)
Broken: N-H in Nc1ccnc(Br)c1 97.1, C-Cl in CCl (chloromethane) 83.6
Formed: N-C in CNc1ccnc(Br)c1 78.9, H-Cl in Cl (hydrogen chloride) 103.0
ΔH = 180.7 - 181.9 = -1.2 kcal/mol